Computed conformers (isolated molecules, atoms numbered as in the SMILES, hydrogens last, from a machine-learned potential, ±0.1 kcal/mol)

CC#C[C@@H]1C(=O)N[C@H]1[C@H]1CO1

conformer  shape               energy above the lowest (kcal/mol)
1          N7-C8-C9-C10 -155°  0.00
2          N7-C8-C9-C10 -19°   0.65
3          N7-C8-C9-C10 71°    2.52
4          N7-C8-C9-C10 70°    2.52

CC#C[C@@H]1C(=O)N[C@@H]1Cc1ccccc1

conformer  shape                                  energy above the lowest (kcal/mol)
1          N7-C8-C9-C10 66°; C8-C9-C10-C11 81°    0.00
2          N7-C8-C9-C10 66°; C8-C9-C10-C11 85°    0.02
3          N7-C8-C9-C10 175°; C8-C9-C10-C11 105°  0.99
4          N7-C8-C9-C10 175°; C8-C9-C10-C11 108°  1.03

CC#C[C@@H]1C(=O)N[C@@H]1O

conformer  shape              energy above the lowest (kcal/mol)
1          N7-C8-O9-H16 -74°  0.00
2          N7-C8-O9-H16 -74°  0.02
3          N7-C8-O9-H16 96°   4.71
4          N7-C8-O9-H16 97°   4.73

CC#C[C@@H]1C(=O)N[C@@H]1Oc1ccccc1

conformer  shape                                   energy above the lowest (kcal/mol)
1          N7-C8-O9-C10 176°; C8-O9-C10-C11 -171°  0.00
2          N7-C8-O9-C10 79°; C8-O9-C10-C11 176°    0.89
3          N7-C8-O9-C10 78°; C8-O9-C10-C11 -3°     0.91

CC#C[C@@H]1C(=O)N[C@H]1Oc1ccccc1

conformer  shape                                   energy above the lowest (kcal/mol)
1          N7-C8-O9-C10 -179°; C8-O9-C10-C11 171°  0.00
2          N7-C8-O9-C10 -180°; C8-O9-C10-C11 -10°  0.01
3          N7-C8-O9-C10 -75°; C8-O9-C10-C11 0°     0.83
4          N7-C8-O9-C10 -77°; C8-O9-C10-C11 107°   2.29
5          N7-C8-O9-C10 63°; C8-O9-C10-C11 104°    2.65

CC#C[C@@H]1C(=O)N[C@@H]1[S@@](C)=O

conformer  shape               energy above the lowest (kcal/mol)
1          N7-C8-S9-C10 -45°   0.00
2          N7-C8-S9-C10 -44°   0.00
3          N7-C8-S9-C10 65°    1.13
4          N7-C8-S9-C10 -172°  2.61
5          N7-C8-S9-C10 -172°  2.65